# Bond dissociation enthalpy by substituent (computed, isolated molecules, 298.15 K, from a machine-learned potential, ±2 kJ/mol)

substituent: molecule | product | bond dissociation enthalpy (kJ/mol)
H: CC(C(=O)O)C(F)(F)F | CC([C]=O)C(F)(F)F + [OH] | 453.6
methoxymethyl: COCCC(C(=O)O)C(F)(F)F | COCCC([C]=O)C(F)(F)F + [OH] | 455.4
hydroxymethyl: O=C(O)C(CCO)C(F)(F)F | O=[C]C(CCO)C(F)(F)F + [OH] | 456.4
chloromethyl: O=C(O)C(CCCl)C(F)(F)F | O=[C]C(CCCl)C(F)(F)F + [OH] | 457.4
4-aminophenyl: Nc1ccc(CC(C(=O)O)C(F)(F)F)cc1 | Nc1ccc(CC([C]=O)C(F)(F)F)cc1 + [OH] | 459.3
2-thienyl: O=C(O)C(Cc1cccs1)C(F)(F)F | O=[C]C(Cc1cccs1)C(F)(F)F + [OH] | 461.5
4-cyanophenyl: N#Cc1ccc(CC(C(=O)O)C(F)(F)F)cc1 | N#Cc1ccc(CC([C]=O)C(F)(F)F)cc1 + [OH] | 462.0

methylsulfonyl: CC(CCN)CS(C)(=O)=O | [CH3] + CS(=O)(=O)C[CH]CCN | 351.1
isopropyl: CC(C)CC(C)CCN | CC(C)C[CH]CCN + [CH3] | 365.0
trifluoromethyl: CC(CCN)CC(F)(F)F | [CH3] + NCC[CH]CC(F)(F)F | 366.0
dimethylamino: CC(CCN)CN(C)C | [CH3] + CN(C)C[CH]CCN | 366.6
chloro: CC(CCl)CCN | [CH3] + NCC[CH]CCl | 366.8
formyl: CC(CC=O)CCN | [CH3] + NCC[CH]CC=O | 367.4
amino: CC(CN)CCN | [CH3] + NC[CH]CCN | 368.5
phenyl: CC(CCN)Cc1ccccc1 | [CH3] + NCC[CH]Cc1ccccc1 | 369.0
methoxycarbonyl: COC(=O)CC(C)CCN | COC(=O)C[CH]CCN + [CH3] | 369.3
vinyl: C=CCC(C)CCN | C=CC[CH]CCN + [CH3] | 370.3
ethynyl: C#CCC(C)CCN | C#CC[CH]CCN + [CH3] | 372.2
acetoxy: CC(=O)OCC(C)CCN | CC(=O)OC[CH]CCN + [CH3] | 372.5

methyl: CCCCCSC | [CH2]CCC + [CH2]SC | 340.2
tert-butyl: CSCCCCC(C)(C)C | [CH2]SC + [CH2]CCC(C)(C)C | 341.1
amino: CSCCCCN | [CH2]SC + [CH2]CCN | 341.2
mercapto: CSCCCCS | [CH2]SC + [CH2]CCS | 341.9
carboxy: CSCCCCC(=O)O | [CH2]SC + [CH2]CCC(=O)O | 342.1
methoxy: COCCCCSC | [CH2]CCOC + [CH2]SC | 342.4
fluoro: CSCCCCF | [CH2]SC + [CH2]CCF | 342.4
carbamoyl: CSCCCCC(N)=O | [CH2]SC + [CH2]CCC(N)=O | 343.2
formyl: CSCCCCC=O | [CH2]SC + [CH2]CCC=O | 343.9
chloro: CSCCCCCl | [CH2]SC + [CH2]CCCl | 344.0
cyano: CSCCCCC#N | [CH2]SC + [CH2]CCC#N | 344.2
methylsulfonyl: CSCCCCS(C)(=O)=O | [CH2]SC + [CH2]CCS(C)(=O)=O | 347.2